**Conformers (computed, gas phase, atoms numbered as in the SMILES, hydrogens last, ±0.1 kcal/mol)**

C=C[C@@H](S)OC/C=C/C(F)(F)F:

| conformer | shape | energy above the lowest (kcal/mol) |
| --- | --- | --- |
| 1 | C1-C2-C3-S4 -121°; C2-C3-S4-H17 52°; C2-C3-O5-C6 170°; C3-O5-C6-C7 -67°; O5-C6-C7-C8 124° | 0.00 |
| 2 | C1-C2-C3-S4 110°; C2-C3-S4-H17 52°; C2-C3-O5-C6 169°; C3-O5-C6-C7 -180°; O5-C6-C7-C8 0° | 0.32 |
| 3 | C1-C2-C3-S4 110°; C2-C3-S4-H17 55°; C2-C3-O5-C6 172°; C3-O5-C6-C7 -66°; O5-C6-C7-C8 123° | 0.94 |
| 4 | C1-C2-C3-S4 10°; C2-C3-S4-H17 -168°; C2-C3-O5-C6 -59°; C3-O5-C6-C7 -171°; O5-C6-C7-C8 1° | 1.18 |
| 5 | C1-C2-C3-S4 127°; C2-C3-S4-H17 -175°; C2-C3-O5-C6 -53°; C3-O5-C6-C7 -169°; O5-C6-C7-C8 1° | 1.80 |

C=C[C@@H](S)OC/C=C\C(F)(F)F:

| conformer | shape | energy above the lowest (kcal/mol) |
| --- | --- | --- |
| 1 | C1-C2-C3-S4 -121°; C2-C3-S4-H17 50°; C2-C3-O5-C6 166°; C3-O5-C6-C7 -75°; O5-C6-C7-C8 129° | 0.00 |
| 2 | C1-C2-C3-S4 16°; C2-C3-S4-H17 54°; C2-C3-O5-C6 164°; C3-O5-C6-C7 -180°; O5-C6-C7-C8 147° | 1.30 |
| 3 | C1-C2-C3-S4 12°; C2-C3-S4-H17 -167°; C2-C3-O5-C6 -60°; C3-O5-C6-C7 -176°; O5-C6-C7-C8 -148° | 1.99 |
| 4 | C1-C2-C3-S4 118°; C2-C3-S4-H17 55°; C2-C3-O5-C6 79°; C3-O5-C6-C7 79°; O5-C6-C7-C8 -135° | 2.22 |